**Conformers, calculated (gas phase, atoms numbered as in the SMILES, hydrogens last, ±0.004 eV)**

NCc1cccc(NC(=O)CC(F)(F)F)c1:

conformer: shape, ΔE (eV)
1: H17-N1-C2-C3 -175°; N1-C2-C3-C4 -149°; C6-C7-N8-C9 0°; C7-N8-C9-O10 -1°; N8-C9-C11-C12 -54°, 0.000
2: H17-N1-C2-C3 56°; N1-C2-C3-C4 -95°; C6-C7-N8-C9 177°; C7-N8-C9-O10 3°; N8-C9-C11-C12 55°, 0.013
3: H17-N1-C2-C3 -66°; N1-C2-C3-C4 -40°; C6-C7-N8-C9 178°; C7-N8-C9-O10 3°; N8-C9-C11-C12 55°, 0.015
4: H17-N1-C2-C3 -65°; N1-C2-C3-C4 -42°; C6-C7-N8-C9 2°; C7-N8-C9-O10 -2°; N8-C9-C11-C12 -54°, 0.026
5: H17-N1-C2-C3 -58°; N1-C2-C3-C4 85°; C6-C7-N8-C9 -2°; C7-N8-C9-O10 -2°; N8-C9-C11-C12 -54°, 0.027

NCc1cccc(NC(=O)CC2CC2)c1:

1: H16-N1-C2-C3 -67°; N1-C2-C3-C4 -40°; C6-C7-N8-C9 178°; C7-N8-C9-O10 1°; N8-C9-C11-C12 -24°, 0.000
2: H16-N1-C2-C3 -176°; N1-C2-C3-C4 -145°; C6-C7-N8-C9 2°; C7-N8-C9-O10 0°; N8-C9-C11-C12 125°, 0.040
3: H16-N1-C2-C3 66°; N1-C2-C3-C4 -145°; C6-C7-N8-C9 8°; C7-N8-C9-O10 -1°; N8-C9-C11-C12 -114°, 0.041
4: H16-N1-C2-C3 68°; N1-C2-C3-C4 -147°; C6-C7-N8-C9 -8°; C7-N8-C9-O10 5°; N8-C9-C11-C12 -151°, 0.045
5: H16-N1-C2-C3 59°; N1-C2-C3-C4 94°; C6-C7-N8-C9 179°; C7-N8-C9-O10 3°; N8-C9-C11-C12 -145°, 0.052

NCc1cccc(NC(=O)Cc2ccccc2)c1:

1: H19-N1-C2-C3 -61°; N1-C2-C3-C4 -102°; C6-C7-N8-C9 172°; C7-N8-C9-O10 2°; N8-C9-C11-C12 -6°, 0.000
2: H19-N1-C2-C3 -55°; N1-C2-C3-C4 99°; C6-C7-N8-C9 180°; C7-N8-C9-O10 1°; N8-C9-C11-C12 -13°, 0.001
3: H19-N1-C2-C3 176°; N1-C2-C3-C4 -37°; C6-C7-N8-C9 -178°; C7-N8-C9-O10 0°; N8-C9-C11-C12 -5°, 0.007
4: H19-N1-C2-C3 -67°; N1-C2-C3-C4 -36°; C6-C7-N8-C9 173°; C7-N8-C9-O10 2°; N8-C9-C11-C12 -15°, 0.012
5: H19-N1-C2-C3 -179°; N1-C2-C3-C4 45°; C6-C7-N8-C9 -1°; C7-N8-C9-O10 0°; N8-C9-C11-C12 -6°, 0.020

Nc1cccc(NC(=O)CC(F)(F)F)c1:

1: H16-N1-C2-C3 158°; C5-C6-N7-C8 -179°; C6-N7-C8-O9 -1°; N7-C8-C10-C11 -59°; C8-C10-C11-F12 70°, 0.000
2: H16-N1-C2-C3 -155°; C5-C6-N7-C8 0°; C6-N7-C8-O9 -2°; N7-C8-C10-C11 -58°; C8-C10-C11-F12 -51°, 0.035
3: H16-N1-C2-C3 27°; C5-C6-N7-C8 -178°; C6-N7-C8-O9 1°; N7-C8-C10-C11 -168°; C8-C10-C11-F12 176°, 0.086
4: H16-N1-C2-C3 25°; C5-C6-N7-C8 -1°; C6-N7-C8-O9 -1°; N7-C8-C10-C11 -180°; C8-C10-C11-F12 180°, 0.129
5: H16-N1-C2-C3 158°; C5-C6-N7-C8 -59°; C6-N7-C8-O9 -179°; N7-C8-C10-C11 116°; C8-C10-C11-F12 66°, 0.162

Nc1cccc(NC(=O)CCO)c1:

1: H14-N1-C2-C3 159°; C5-C6-N7-C8 -177°; C6-N7-C8-O9 1°; N7-C8-C10-C11 -169°; C8-C10-C11-O12 -65°; hydrogen bond O12-H···O9 2.07 Å, 0.000
2: H14-N1-C2-C3 -25°; C5-C6-N7-C8 6°; C6-N7-C8-O9 3°; N7-C8-C10-C11 -161°; C8-C10-C11-O12 -65°; hydrogen bond O12-H···O9 2.03 Å, 0.039
3: H14-N1-C2-C3 -28°; C5-C6-N7-C8 175°; C6-N7-C8-O9 0°; N7-C8-C10-C11 -46°; C8-C10-C11-O12 73°; hydrogen bond N7-H···O12 2.00 Å, 0.044
4: H14-N1-C2-C3 -26°; C5-C6-N7-C8 4°; C6-N7-C8-O9 1°; N7-C8-C10-C11 46°; C8-C10-C11-O12 -73°; hydrogen bond N7-H···O12 1.99 Å, 0.080

Nc1cccc(NC(=O)CCl)c1:

1: H13-N1-C2-C3 -26°; C5-C6-N7-C8 179°; C6-N7-C8-O9 0°; N7-C8-C10-Cl11 0°, 0.000
2: H13-N1-C2-C3 -26°; C5-C6-N7-C8 -6°; C6-N7-C8-O9 1°; N7-C8-C10-Cl11 -3°, 0.036